**Computed conformers of CCc1cncc(NC(C)=O)c1 (isolated molecules, atoms numbered as in the SMILES, hydrogens last, machine-learned potential, ±0.1 kcal/mol)**

conformer	shape	relative energy (kcal/mol)
1	C1-C2-C3-C4 -103°; C6-C7-N8-C9 176°; C7-N8-C9-C10 -176°	0.00
2	C1-C2-C3-C4 -96°; C6-C7-N8-C9 1°; C7-N8-C9-C10 177°	1.66
3	C1-C2-C3-C4 -92°; C6-C7-N8-C9 -4°; C7-N8-C9-C10 -176°	1.67